Calculated positions (pm), relaxed molecules. Atoms in the order of the SMILES, hydrogens last

## C=CCOCC(=O)OC

19
C=CCOCC(=O)OC
C 204.1 -12.0 213.5
C 184.0 -119.5 137.4
C 163.8 -113.0 -10.7
O 40.2 -172.1 -50.1
C -71.9 -98.7 -10.9
C -94.3 25.5 -95.1
O -21.6 66.6 -181.4
O -208.9 84.9 -58.4
C -240.3 203.7 -131.9
H 206.5 87.2 170.1
H 220.1 -20.1 320.1
H 181.0 -218.2 182.0
H 170.0 -10.0 -46.3
H 239.8 -171.5 -62.3
H -158.9 -163.1 -22.2
H -67.1 -67.8 94.1
H -333.8 239.7 -90.6
H -251.2 180.9 -237.6
H -161.6 277.7 -119.5

## COc1ccc([C@H]2CC[C@@H]2CF)cc1

29
COc1ccc([C@H]2CC[C@@H]2CF)cc1
C -288.0 191.0 -355.3
O -172.7 109.4 -355.9
C -112.9 87.0 -235.7
C 3.1 9.0 -239.2
C 71.0 -19.0 -122.2
C 25.7 28.1 1.8
C 101.3 -5.9 126.6
C 46.3 30.1 266.2
C 108.2 -100.9 319.3
C 107.0 -153.7 174.3
C 218.8 -242.2 127.5
F 341.6 -180.1 148.2
C -89.3 105.6 3.1
C -158.9 136.0 -114.3
H -367.6 146.7 -295.3
H -320.3 198.2 -458.6
H -265.4 290.9 -317.2
H 38.0 -27.5 -334.8
H 161.8 -77.9 -126.9
H 204.2 30.2 118.9
H 77.9 124.1 310.8
H -62.5 24.0 267.8
H 210.5 -85.4 353.3
H 52.9 -157.0 394.2
H 12.0 -202.7 152.1
H 220.5 -336.2 182.9
H 211.0 -263.9 20.9
H -126.5 145.1 96.6
H -247.5 197.3 -108.7

## CS(=O)(=O)/C(=C/S)C1CC1

20
CS(=O)(=O)/C(=C/S)C1CC1
C -66.7 -76.7 -232.0
S 39.8 -141.1 -106.7
O 14.2 -281.7 -93.9
O 172.9 -96.1 -136.1
C -17.2 -59.8 39.1
C -60.1 -140.8 137.2
S -118.8 -92.6 293.1
C -19.4 88.5 45.3
C 89.9 174.5 -12.6
C 77.6 161.4 135.9
H -168.7 -107.6 -211.0
H -32.1 -119.7 -325.7
H -57.2 31.5 -234.1
H -59.7 -247.9 121.9
H -97.8 38.8 278.0
H -119.2 130.7 40.7
H 59.1 267.7 -57.3
H 172.3 124.3 -60.6
H 40.4 245.7 192.3
H 151.1 100.6 186.5

C5=C6 E: S2 and S7 on opposite sides

## CP(C)/C=N/OC(=O)CC(N)=O

23
CP(C)/C=N/OC(=O)CC(N)=O
C 358.4 -193.7 52.8
P 237.0 -151.3 184.3
C 271.6 26.4 208.2
C 89.4 -141.7 78.9
N 21.0 -34.2 73.9
O -95.2 -58.0 -6.6
C -167.2 54.9 -28.1
O -135.8 164.5 9.4
C -292.5 18.6 -103.6
C -343.2 119.2 -206.3
N -322.8 249.5 -177.7
O -403.5 79.9 -304.3
H 336.1 -292.6 12.9
H 457.7 -197.6 97.6
H 358.5 -120.9 -28.2
H 273.7 80.5 113.6
H 195.2 70.2 271.9
H 368.0 35.7 258.1
H 56.8 -231.1 25.7
H -371.4 6.5 -28.9
H -280.6 -76.7 -154.0
H -351.5 316.8 -246.4
H -259.9 274.9 -103.3

C4=N5 E: P2 and O6 on opposite sides

## CC(=O)C/C=C\[C@H]1C[C@H]1CCl

24
CC(=O)C/C=C\[C@H]1C[C@H]1CCl
C 68.8 277.4 -236.4
C 118.5 169.1 -144.2
O 201.5 190.6 -58.7
C 57.1 31.3 -161.8
C -81.9 29.4 -103.7
C -107.0 7.0 25.6
C -2.2 -16.3 127.8
C -43.4 -51.9 268.0
C 21.4 -156.2 181.5
C -60.2 -270.2 130.6
Cl 8.4 -334.2 -22.5
H -40.1 277.8 -239.3
H 105.8 374.2 -203.9
H 103.9 256.8 -337.6
H 120.5 -41.1 -111.3
H 52.7 6.7 -268.0
H -165.0 48.1 -170.5
H -210.3 6.1 58.7
H 87.1 43.5 117.1
H -149.6 -61.5 286.1
H 13.4 -11.8 350.6
H 124.3 -180.8 203.7
H -162.1 -240.1 108.2
H -61.5 -353.6 200.2

C5=C6 Z: C4 and C7 on the same side

## C=CO[C@H](/C=C/[S@](C)=O)C(C)(C)C

31
C=CO[C@H](/C=C/[S@](C)=O)C(C)(C)C
C -22.4 -308.0 134.9
C 90.7 -247.8 98.5
O 110.3 -117.4 66.3
C 1.7 -27.5 85.8
C -96.8 -33.7 -27.1
C -77.1 -99.7 -140.6
S -206.1 -100.6 -262.3
C -110.4 -18.7 -390.8
O -309.4 -4.3 -217.9
C 61.8 113.1 106.6
C 148.1 152.8 -12.8
C 146.9 110.6 233.3
C -51.5 214.1 124.4
H -18.4 -413.2 158.7
H -117.7 -258.0 140.5
H 184.0 -301.8 90.7
H -50.0 -54.8 178.6
H -190.3 20.0 -15.4
H 10.5 -159.7 -161.8
H -23.4 -79.5 -415.5
H -80.8 79.3 -354.0
H -175.3 -9.3 -477.5
H 231.5 84.0 -25.3
H 89.8 153.6 -105.0
H 188.2 253.0 2.6
H 227.2 37.6 225.2
H 191.2 208.7 250.3
H 86.2 85.5 320.5
H -9.7 310.5 153.5
H -108.1 228.5 32.5
H -120.7 182.7 202.8

C4 [C@H]: H17, C5, C10 anticlockwise seen from O3
C5=C6 E: C4 and S7 on opposite sides

## Clc1ccc(-c2ccc(C3CCC3)[nH]2)cc1

30
Clc1ccc(-c2ccc(C3CCC3)[nH]2)cc1
Cl 139.4 -630.7 -28.9
C 122.3 -461.3 2.6
C 229.1 -390.3 55.9
C 215.3 -254.4 79.5
C 95.4 -187.8 51.9
C 83.1 -44.8 77.3
C 149.7 37.4 165.8
C 97.7 168.4 149.8
C 0.9 163.9 52.0
C -82.2 271.0 -7.6
C -235.2 251.6 -24.0
C -226.8 332.2 -155.3
C -76.2 298.7 -160.2
N -7.6 33.6 10.0
C -10.8 -262.3 -0.3
C 2.1 -398.2 -25.8
H 322.1 -441.0 77.1
H 299.2 -198.3 118.4
H 224.6 5.7 236.3
H 126.8 256.8 204.0
H -63.0 363.6 46.7
H -299.5 287.8 55.9
H -259.1 147.0 -43.6
H -242.7 438.3 -137.2
H -288.9 300.5 -238.7
H -58.1 206.3 -215.4
H -6.7 374.7 -195.0
H -63.9 1.8 -66.7
H -106.4 -214.9 -18.8
H -80.5 -455.1 -65.9